# Conformers (computed, gas phase, atoms numbered as in the SMILES, hydrogens last, ±0.4 kJ/mol)

## Cc1ccc(CC[C@@H](C)Br)cc1

| conformer | shape | ΔE (kJ/mol) |
| --- | --- | --- |
| 1 | C4-C5-C6-C7 101°; C5-C6-C7-C8 -58°; C6-C7-C8-C9 175° | 0.00 |
| 2 | C4-C5-C6-C7 -90°; C5-C6-C7-C8 -176°; C6-C7-C8-C9 175° | 4.44 |
| 3 | C4-C5-C6-C7 66°; C5-C6-C7-C8 58°; C6-C7-C8-C9 64° | 5.49 |
| 4 | C4-C5-C6-C7 -89°; C5-C6-C7-C8 -179°; C6-C7-C8-C9 -57° | 7.24 |
| 5 | C4-C5-C6-C7 86°; C5-C6-C7-C8 176°; C6-C7-C8-C9 65° | 7.85 |

## ClC[C@@H](Br)CCOc1ccccc1

| conformer | shape | ΔE (kJ/mol) |
| --- | --- | --- |
| 1 | Cl1-C2-C3-Br4 172°; C2-C3-C5-C6 177°; C3-C5-C6-O7 -59°; C5-C6-O7-C8 -180°; C6-O7-C8-C9 179° | 0.00 |
| 2 | Cl1-C2-C3-Br4 173°; C2-C3-C5-C6 175°; C3-C5-C6-O7 -56°; C5-C6-O7-C8 -77°; C6-O7-C8-C9 176° | 4.49 |
| 3 | Cl1-C2-C3-Br4 -71°; C2-C3-C5-C6 53°; C3-C5-C6-O7 53°; C5-C6-O7-C8 -180°; C6-O7-C8-C9 179° | 4.95 |
| 4 | Cl1-C2-C3-Br4 171°; C2-C3-C5-C6 174°; C3-C5-C6-O7 -177°; C5-C6-O7-C8 178°; C6-O7-C8-C9 -179° | 5.10 |

## ClCC[C@@H](Br)[C@@H]1CO1

| conformer | shape | ΔE (kJ/mol) |
| --- | --- | --- |
| 1 | Cl1-C2-C3-C4 61°; C2-C3-C4-Br5 63°; C3-C4-C6-C7 144° | 0.00 |
| 2 | Cl1-C2-C3-C4 -67°; C2-C3-C4-Br5 174°; C3-C4-C6-C7 148° | 3.30 |
| 3 | Cl1-C2-C3-C4 178°; C2-C3-C4-Br5 65°; C3-C4-C6-C7 145° | 4.15 |
| 4 | Cl1-C2-C3-C4 -179°; C2-C3-C4-Br5 177°; C3-C4-C6-C7 151° | 5.07 |
| 5 | Cl1-C2-C3-C4 62°; C2-C3-C4-Br5 61°; C3-C4-C6-C7 31° | 6.87 |

## ClCC[C@@H](Br)[C@H]1CO1

| conformer | shape | ΔE (kJ/mol) |
| --- | --- | --- |
| 1 | Cl1-C2-C3-C4 63°; C2-C3-C4-Br5 65°; C3-C4-C6-C7 94° | 0.00 |
| 2 | Cl1-C2-C3-C4 61°; C2-C3-C4-Br5 64°; C3-C4-C6-C7 -30° | 0.33 |
| 3 | Cl1-C2-C3-C4 -62°; C2-C3-C4-Br5 177°; C3-C4-C6-C7 96° | 2.41 |
| 4 | Cl1-C2-C3-C4 62°; C2-C3-C4-Br5 63°; C3-C4-C6-C7 -138° | 2.68 |
| 5 | Cl1-C2-C3-C4 177°; C2-C3-C4-Br5 70°; C3-C4-C6-C7 -24° | 3.61 |

## Clc1ccc([C@@H](Br)CCC2CCC2)cc1

| conformer | shape | ΔE (kJ/mol) |
| --- | --- | --- |
| 1 | C4-C5-C6-Br7 109°; C5-C6-C8-C9 61°; C6-C8-C9-C10 177°; C8-C9-C10-C11 -67° | 0.00 |
| 2 | C4-C5-C6-Br7 114°; C5-C6-C8-C9 58°; C6-C8-C9-C10 61°; C8-C9-C10-C11 165° | 0.10 |
| 3 | C4-C5-C6-Br7 110°; C5-C6-C8-C9 171°; C6-C8-C9-C10 177°; C8-C9-C10-C11 -172° | 1.15 |
| 4 | C4-C5-C6-Br7 113°; C5-C6-C8-C9 172°; C6-C8-C9-C10 -179°; C8-C9-C10-C11 67° | 1.22 |
| 5 | C4-C5-C6-Br7 -69°; C5-C6-C8-C9 61°; C6-C8-C9-C10 -178°; C8-C9-C10-C11 74° | 2.41 |

## Clc1ccc([C@@H](Br)CCc2ccccc2)cc1

| conformer | shape | ΔE (kJ/mol) |
| --- | --- | --- |
| 1 | C4-C5-C6-Br7 108°; C5-C6-C8-C9 60°; C6-C8-C9-C10 58°; C8-C9-C10-C11 65° | 0.00 |
| 2 | C4-C5-C6-Br7 116°; C5-C6-C8-C9 173°; C6-C8-C9-C10 -59°; C8-C9-C10-C11 101° | 0.13 |
| 3 | C4-C5-C6-Br7 111°; C5-C6-C8-C9 61°; C6-C8-C9-C10 -80°; C8-C9-C10-C11 114° | 2.40 |
| 4 | C4-C5-C6-Br7 112°; C5-C6-C8-C9 61°; C6-C8-C9-C10 179°; C8-C9-C10-C11 91° | 4.73 |
| 5 | C4-C5-C6-Br7 -75°; C5-C6-C8-C9 171°; C6-C8-C9-C10 179°; C8-C9-C10-C11 85° | 5.85 |